# Heats of reaction (calculated, isolated molecules, 298.15 K, from a machine-learned potential, ±0.03 eV)

reaction: ΔH (eV)
- O=C(C[SiH3])C(O)Cc1ccccc1 + nitric acid (O[N+](=O)[O-]) -> O=C(C[SiH3])C(O)Cc1cccc([N+](=O)[O-])c1 + water (O): -1.355
- O=C(C[SiH3])C(O)Cc1ccccc1 + methylamine (CN) -> CN=C(C[SiH3])C(O)Cc1ccccc1 + water (O): -0.089
- O=C(C[SiH3])C(O)Cc1ccccc1 + chlorine (ClCl) -> O=C(C[SiH3])C(O)C(Cl)c1ccccc1 + hydrogen chloride (Cl): -1.208
- O=C(C[SiH3])C(O)Cc1ccccc1 + methane (C) -> CC[SiH3] + O=CC(O)Cc1ccccc1: 0.553
- O=C(C[SiH3])C(O)Cc1ccccc1 + chlorine (ClCl) -> O=C(C[SiH3])C(O)Cc1ccc(Cl)cc1 + hydrogen chloride (Cl): -1.277
- O=C(C[SiH3])C(O)Cc1ccccc1 + hydrogen cyanide (C#N) -> N#CC(O)(C[SiH3])C(O)Cc1ccccc1: -0.417
- O=C(C[SiH3])C(O)Cc1ccccc1 -> O=C(C=Cc1ccccc1)C[SiH3] + water (O): 0.347
- O=C(C[SiH3])C(O)Cc1ccccc1 + chlorine (ClCl) -> O=C(C([SiH3])Cl)C(O)Cc1ccccc1 + hydrogen chloride (Cl): -0.994
- CSc1ccc([N+](=O)[O-])nn1 + chlorine (ClCl) -> CSc1nnc([N+](=O)[O-])cc1Cl + hydrogen chloride (Cl): -1.186
- CSc1ccc([N+](=O)[O-])nn1 + 3 hydrogen ([H][H]) -> CSc1ccc(N)nn1 + 2 water (O): -5.150
- CSc1ccc([N+](=O)[O-])nn1 + chlorine (ClCl) -> O=[N+]([O-])c1ccc(SCCl)nn1 + hydrogen chloride (Cl): -1.053
- CSc1ccc([N+](=O)[O-])nn1 + chlorine (ClCl) -> CSc1cc(Cl)c([N+](=O)[O-])nn1 + hydrogen chloride (Cl): -1.001
- CSc1ccc([N+](=O)[O-])nn1 + hydrogen peroxide (OO) -> CS(=O)c1ccc([N+](=O)[O-])nn1 + water (O): -1.998
- CSc1ccc([N+](=O)[O-])nn1 + nitric acid (O[N+](=O)[O-]) -> CSc1cc([N+](=O)[O-])c([N+](=O)[O-])nn1 + water (O): -0.741
- CSc1ccc([N+](=O)[O-])nn1 + nitric acid (O[N+](=O)[O-]) -> CSc1nnc([N+](=O)[O-])cc1[N+](=O)[O-] + water (O): -0.926
- C=CCC(=O)N=[N+]=[N-] + water (O) -> CC(O)CC(=O)N=[N+]=[N-]: -0.664
- C=CCC(=O)N=[N+]=[N-] + methane (C) -> propene (C=CC) + CC(=O)N=[N+]=[N-]: 0.056
- C=CCC(=O)N=[N+]=[N-] + acetylene (C#C) -> C=CCC(=O)n1ccnn1: -2.607
- C=CCC(=O)N=[N+]=[N-] -> C=CCN=C=O + nitrogen (N#N): -2.294
- C=CCC(=O)N=[N+]=[N-] + hydrogen ([H][H]) -> C=CCC(N)=O + nitrogen (N#N): -3.586
- C=CCC(=O)N=[N+]=[N-] + hydrogen ([H][H]) -> CCCC(=O)N=[N+]=[N-]: -1.361
- C=CCC(=O)N=[N+]=[N-] + hydrogen bromide (Br) -> CC(Br)CC(=O)N=[N+]=[N-]: -0.847
- C=CCC(=O)N=[N+]=[N-] + hydrogen chloride (Cl) -> [N-]=[N+]=NC(=O)CCCCl: -0.714
- OC1(Br)CCSCS1 + hydrogen chloride (Cl) -> OC1(Cl)CCSCS1 + hydrogen bromide (Br): 0.057
- OC1(Br)CCSCS1 + ammonia (N) -> NC1(O)CCSCS1 + hydrogen bromide (Br): -0.022
- OC1(Br)CCSCS1 + hydrogen peroxide (OO) -> O=S1CCC(O)(Br)SC1 + water (O): -2.210
- OC1(Br)CCSCS1 -> BrC1=CCSCS1 + water (O): 0.678
- OC1(Br)CCSCS1 + chlorine (ClCl) -> OC1(Br)SCSCC1Cl + hydrogen chloride (Cl): -1.179
- OC1(Br)CCSCS1 + chlorine (ClCl) -> OC1(Br)CC(Cl)SCS1 + hydrogen chloride (Cl): -1.165
- OC1(Br)CCSCS1 + hydrogen peroxide (OO) -> O=S1CSCCC1(O)Br + water (O): -2.354
- OC1(Br)CCSCS1 -> OC1=CCSCS1 + hydrogen bromide (Br): 0.789